**Computed bonds broken and formed (isolated molecules, 298.15 K, bond dissociation enthalpies in kcal/mol, ±0.5 kcal/mol)**

CCC1CC(C(C)C)CO1 + hydrogen bromide (Br) → bromomethane (CBr) + CC1CC(C(C)C)CO1: ΔH 5.0 kcal/mol
  broken: C-C in CCC1CC(C(C)C)CO1 90.5, Br-H in hydrogen bromide (Br) 87.2
  formed: C-Br in bromomethane (CBr) 70.2, C-H in CC1CC(C(C)C)CO1 102.5

CCC1CC(C(N)=O)CO1 + hydrogen peroxide (OO) → NC(=O)C1COC(O)C1 + ethanol (CCO): ΔH -57.5 kcal/mol
  broken: C-C in CCC1CC(C(N)=O)CO1 86.4, O-O in hydrogen peroxide (OO) 50.1
  formed: C-O in NC(=O)C1COC(O)C1 100.1, C-O in ethanol (CCO) 93.9